# Reaction thermochemistry, computed (gas phase, 298.15 K, machine-learned potential, ±1 kcal/mol)

reaction: reaction enthalpy (kcal/mol)
C#Cc1ncc(Cc2ccccc2)cn1 + nitric acid, O[N+](=O)[O-] = C#Cc1ncc(Cc2ccc([N+](=O)[O-])cc2)cn1 + water, O: -30.0